Heats of reaction, calculated (gas phase, 298.15 K, ±0.6 kcal/mol):

reaction: heat of reaction (kcal/mol); Gibbs energy of reaction (kcal/mol)
CC(=O)CC(=O)CCl + hydrogen, [H][H] → CC(=O)CC(O)CCl: -19.8; -10.7
CC(=O)CC(=O)CCl + methanol, CO → COC(O)(CCl)CC(C)=O: -14.0; 0.1
OCN1CCOC(F)C1 → O=CN1CCOC(F)C1 + hydrogen, [H][H]: 2.0; -6.7
OCN1CCOC(F)C1 + chlorine, ClCl → OC(Cl)N1CCOC(F)C1 + hydrogen chloride, Cl: -34.3; -33.8
OCCC(O)CC1CC1 + hydrogen, [H][H] → CCCCC(O)CCO: -35.8; -28.3
OCCC(O)CC1CC1 → OCCC=CC1CC1 + water, O: 10.5; -1.0